Effects of one substituent (computed, isolated molecules, 298.15 K, from a machine-learned potential, ±0.02 eV)

**Bond dissociation enthalpy**

substituent: molecule; product; bond dissociation enthalpy (eV)
- H: CP(C)CC(N)O; CP(C)CC([NH])O + [H]; 4.428
- isopropenyl: C=C(C)C(N)(O)CP(C)C; C=C(C)C([NH])(O)CP(C)C + [H]; 4.453
- 4-cyanophenyl: CP(C)CC(N)(O)c1ccc(C#N)cc1; CP(C)CC([NH])(O)c1ccc(C#N)cc1 + [H]; 4.473
- 2-furyl: CP(C)CC(N)(O)c1ccco1; CP(C)CC([NH])(O)c1ccco1 + [H]; 4.494
- hydroxy: CP(C)CC(N)(O)O; CP(C)CC([NH])(O)O + [H]; 4.520
- nitro: CP(C)CC(N)(O)[N+](=O)[O-]; CP(C)CC([NH])(O)[N+](=O)[O-] + [H]; 4.588

- tert-butyl: CC(=O)OCNC(=O)c1cccc(C(C)(C)C)c1; [CH2]OC(C)=O + CC(C)(C)c1cccc(C([NH])=O)c1; 4.245
- ethyl: CCc1cccc(C(=O)NCOC(C)=O)c1; CCc1cccc(C([NH])=O)c1 + [CH2]OC(C)=O; 4.245
- vinyl: C=Cc1cccc(C(=O)NCOC(C)=O)c1; C=Cc1cccc(C([NH])=O)c1 + [CH2]OC(C)=O; 4.246
- dimethylamino: CC(=O)OCNC(=O)c1cccc(N(C)C)c1; [CH2]OC(C)=O + CN(C)c1cccc(C([NH])=O)c1; 4.247
- amino: CC(=O)OCNC(=O)c1cccc(N)c1; [CH2]OC(C)=O + [NH]C(=O)c1cccc(N)c1; 4.251
- mercapto: CC(=O)OCNC(=O)c1cccc(S)c1; [CH2]OC(C)=O + [NH]C(=O)c1cccc(S)c1; 4.254
- acetoxy: CC(=O)OCNC(=O)c1cccc(OC(C)=O)c1; [CH2]OC(C)=O + CC(=O)Oc1cccc(C([NH])=O)c1; 4.254
- bromo: CC(=O)OCNC(=O)c1cccc(Br)c1; [CH2]OC(C)=O + [NH]C(=O)c1cccc(Br)c1; 4.254
- cyano: CC(=O)OCNC(=O)c1cccc(C#N)c1; [CH2]OC(C)=O + N#Cc1cccc(C([NH])=O)c1; 4.258
- methylsulfonyl: CC(=O)OCNC(=O)c1cccc(S(C)(=O)=O)c1; [CH2]OC(C)=O + CS(=O)(=O)c1cccc(C([NH])=O)c1; 4.261
- carbamoyl: CC(=O)OCNC(=O)c1cccc(C(N)=O)c1; [CH2]OC(C)=O + [NH]C(=O)c1cccc(C(N)=O)c1; 4.266
- nitro: CC(=O)OCNC(=O)c1cccc([N+](=O)[O-])c1; [CH2]OC(C)=O + [NH]C(=O)c1cccc([N+](=O)[O-])c1; 4.271

**Hydrogenation of the C=C bond with [H][H]**

substituent: molecule; product; reaction enthalpy (eV)
- formyl: O=CC1C=C(F)C1; O=CC1CC(F)C1; -1.466
- acetyl: CC(=O)C1C=C(F)C1; CC(=O)C1CC(F)C1; -1.465
- methoxy: COC1C=C(F)C1; COC1CC(F)C1; -1.436
- H: FC1=CCC1; FC1CCC1; -1.419
- methylthio: CSC1C=C(F)C1; CSC1CC(F)C1; -1.414
- trimethylsilyl: C[Si](C)(C)C1C=C(F)C1; C[Si](C)(C)C1CC(F)C1; -1.414